Calculated isomers (gas phase, 298.15 K)

**C8H8O2 (±0.2 kcal/mol)**

| isomer | ΔH relative to the lowest isomer listed (kcal/mol) |
| --- | --- |
| Cc1ccc(/C=[O+]\[O-])cc1 | 0.0 |
| Cc1ccc(/C=[O+]/[O-])cc1 | 1.2 |

**C12H19F2N3O3S (±0.3 kcal/mol)**

| isomer | ΔH relative to the lowest isomer listed (kcal/mol) |
| --- | --- |
| CC(=O)[C@@H]1C[C@@H]2NCSC[C@H]2N(C)[C@](C(F)F)([N+](=O)[O-])C1 | 0.0 |
| CC(=O)[C@@H]1C[C@H]2NCSC[C@@H]2N(C)[C@@](C(F)F)([N+](=O)[O-])C1 | 1.4 |
| CC(=O)[C@@H]1C[C@@H]2NCSC[C@H]2N(C)[C@@](C(F)F)([N+](=O)[O-])C1 | 3.1 |
| CC(=O)[C@@H]1C[C@@H]2NCSC[C@@H]2N(C)[C@@](C(F)F)([N+](=O)[O-])C1 | 3.6 |

**C10H17N3O2S (±0.7 kcal/mol)**

| isomer | ΔH relative to the lowest isomer listed (kcal/mol) |
| --- | --- |
| CC(=O)NC[C@@H]1N[C@]2(C(N)=O)CC[C@@H]2CS1 | 0.0 |
| CS(=O)(=O)[C@@H](c1nnc[nH]1)C1CCCCC1 | 19.1 |
| C[C@@H]1CCNC[C@@H]1NS(=O)(=O)c1cc[nH]c1 | 20.4 |
| OC[C@@H]1CC[C@H]([C@@H](O)c2cnsn2)CCN1 | 25.0 |

**C11H15N7O3S (±0.3 kcal/mol)**

| isomer | ΔH relative to the lowest isomer listed (kcal/mol) |
| --- | --- |
| C[C@@](NN)(c1cccc(O)n1)[C@@](O)(/C=N/O)Sc1ncn[nH]1 | 0.0 |
| C[C@@](NN)(c1cccc(O)n1)[C@](O)(/C=N/O)Sc1ncn[nH]1 | 0.8 |
| C[C@@](NN)(c1cccc(O)n1)[C@](O)(/C=N\O)Sc1ncn[nH]1 | 1.7 |
| C[C@@](NN)(c1cccc(O)n1)[C@@](O)(/C=N\O)Sc1ncn[nH]1 | 3.4 |